Proton affinities of CN1CCC2CCCSCCC2CC1, computed (gas phase, 298.15 K, ±2 kJ/mol)

ion formed	atom	proton affinity (kJ/mol)
C[NH+]1CCC2CCCSCCC2CC1	N	983.4
CN1CCC2CCC[SH+]CCC2CC1	S	867.7